## Geometry (calculated, gas phase, Å, at the energy minimum)

### OB(O)[C@]1(F)CCS[C@@H]1C(F)(F)F, C5H7BF4O2S

Rotational constants (GHz): 0.830, 0.758, 0.564

20
C5H7BF4O2S
C -1.800 0.538 -1.117
H -2.423 0.416 -0.237
H 1.235 -0.522 -1.726
H -0.137 1.752 -1.766
S -1.113 -1.084 -1.597
C 1.092 -1.904 -0.160
C 0.414 0.568 -0.086
F 1.674 1.206 -0.144
H -2.397 0.913 -1.944
C 0.531 -0.721 -0.917
H -0.883 2.308 -0.258
H 1.915 0.676 2.005
F 0.364 -2.231 0.910
F 2.331 -1.634 0.276
C -0.601 1.427 -0.833
O -1.211 0.221 1.852
O 1.056 0.516 2.403
F 1.171 -2.983 -0.942
H -1.297 0.137 2.805
B 0.078 0.400 1.475

### OB(O)C1(/N=N/c2cnsn2)CCCCC1, C8H13BN4O2S

Rotational constants (GHz): 0.798, 0.279, 0.235

29
C8H13BN4O2S
H -1.957 0.012 -0.898
H 1.915 0.410 -1.906
H -1.067 2.207 2.323
H -0.595 -2.002 -0.411
H 3.732 -1.976 -0.176
H -1.961 -1.071 -2.278
C -1.063 0.022 2.784
C -0.198 -1.222 -1.060
O 1.839 -2.153 1.282
H 1.922 1.470 -0.512
O 3.114 -1.318 -0.503
N -1.513 -0.764 3.743
H -1.598 1.303 -2.976
S -2.237 0.196 4.830
C 0.141 1.621 -1.732
C 1.285 0.822 -1.116
H 0.545 2.421 -2.354
C -1.344 1.405 2.987
C -0.779 0.723 -2.549
H -0.218 0.297 -3.387
H 0.977 -2.049 1.706
N 0.085 0.260 0.900
B 1.969 -1.308 0.231
H -0.436 2.097 -0.935
N -0.391 -0.579 1.695
C 0.787 -0.339 -0.252
N -2.002 1.640 4.104
C -1.327 -0.408 -1.687
H 0.374 -1.714 -1.851

### OB(O)C1(/N=N\c2cnsn2)CCCCC1, C8H13BN4O2S

Rotational constants (GHz): 0.787, 0.378, 0.319

29
C8H13BN4O2S
H 1.298 -0.089 2.497
C -1.047 -3.104 -1.643
H -1.123 -3.937 -0.961
N -1.813 -3.027 -2.714
H -0.526 2.103 -1.879
N -0.240 -1.129 -2.494
H -0.845 0.566 3.544
S -1.389 -1.670 -3.508
H 2.754 0.047 -1.608
C -0.158 -2.004 -1.508
C -1.300 0.011 1.506
H 0.934 2.354 0.710
H -1.263 1.477 -0.042
B 1.044 0.984 -1.600
C -0.610 0.901 2.533
H -0.998 1.920 2.437
H 2.334 1.293 0.748
H -1.489 -0.148 -0.644
H -1.004 -1.030 1.665
N 1.206 -0.918 0.066
C 1.252 1.322 0.888
H 1.382 1.585 3.021
N 0.839 -1.967 -0.496
O 2.270 0.700 -2.115
O 0.335 1.939 -2.262
H -2.383 0.054 1.630
C 0.898 0.910 2.313
C 0.581 0.416 -0.171
C -0.937 0.439 0.086

### OB(O)[C@]1(/N=N/c2ncon2)CCCCNCC1, C9H16BN5O3

Rotational constants (GHz): 0.653, 0.258, 0.221

34
C9H16BN5O3
H 1.005 2.152 0.229
C -1.390 1.324 2.459
N 1.019 -0.094 -1.104
N 3.577 -2.244 -1.718
H -0.442 3.112 0.558
H -2.310 -1.910 1.500
N 3.665 0.021 -1.734
C -1.824 -0.134 2.558
O 4.845 -1.814 -2.095
H -2.794 -0.165 3.062
H -1.881 1.320 -0.214
H -2.133 1.902 1.895
H 5.707 0.042 -2.338
N -0.058 1.480 1.873
H 0.529 2.020 2.490
H -0.730 1.835 -1.430
H 0.232 -0.928 1.199
H -2.683 -0.475 0.600
H -1.388 1.740 3.468
O -2.350 -0.285 -2.438
H -2.577 0.556 -2.042
C 2.932 -1.124 -1.525
C -0.591 -1.097 0.507
H 0.037 -2.289 -2.103
C 4.803 -0.478 -2.074
C -0.391 -0.153 -0.709
C -0.822 1.298 -0.482
O -0.789 -1.982 -2.494
B -1.204 -0.821 -1.943
H -0.505 -2.124 0.158
C -0.034 2.090 0.551
H -1.114 -0.649 3.209
C -1.926 -0.920 1.251
N 1.585 -1.207 -1.124